**Reaction enthalpies from bond strengths (computed, gas phase, 298.15 K, bond dissociation enthalpies in kJ/mol, ±2 kJ/mol)**

COC(=O)c1cccc(Cc2ccccc2)n1 + OO (hydrogen peroxide) -> O=C(O)c1cccc(Cc2ccccc2)n1 + COO (methyl hydroperoxide); broken C-O in COC(=O)c1cccc(Cc2ccccc2)n1 420, O-O in OO (hydrogen peroxide) 210; formed C-O in O=C(O)c1cccc(Cc2ccccc2)n1 472, O-O in COO (methyl hydroperoxide) 184; ΔH 630 - 656 = -26 kJ/mol

COC(=O)c1cccc(Cl)n1 + ClCl (chlorine) -> COC(=O)c1ccc(Cl)c(Cl)n1 + Cl (hydrogen chloride); broken C-H in COC(=O)c1cccc(Cl)n1 480, Cl-Cl in ClCl (chlorine) 242; formed C-Cl in COC(=O)c1ccc(Cl)c(Cl)n1 402, H-Cl in Cl (hydrogen chloride) 431; ΔH 722 - 833 = -111 kJ/mol

COC(=O)c1cccc(F)n1 + Cl (hydrogen chloride) -> O=C(OCCl)c1cccc(F)n1 + [H][H] (hydrogen); broken C-H in COC(=O)c1cccc(F)n1 415, Cl-H in Cl (hydrogen chloride) 431; formed C-Cl in O=C(OCCl)c1cccc(F)n1 342, H-H in [H][H] (hydrogen) 435; ΔH 846 - 777 = 69 kJ/mol

COC(=O)c1cccc(N)n1 + S (hydrogen sulfide) -> COC(=O)S + Nc1ccccn1 (2-aminopyridine); broken C-C in COC(=O)c1cccc(N)n1 421, S-H in S (hydrogen sulfide) 380; formed C-S in COC(=O)S 332, C-H in Nc1ccccn1 (2-aminopyridine) 450; ΔH 801 - 782 = 19 kJ/mol

COC(=O)c1cccc(OC(C)=O)n1 + [H][H] (hydrogen) -> C (methane) + CC(=O)Oc1cccc(C(=O)O)n1; broken C-O in COC(=O)c1cccc(OC(C)=O)n1 368, H-H in [H][H] (hydrogen) 435; formed C-H in C (methane) 438, O-H in CC(=O)Oc1cccc(C(=O)O)n1 471; ΔH 803 - 909 = -106 kJ/mol

COC(=O)c1cccc([N+](=O)[O-])n1 + Cl (hydrogen chloride) -> O=C(OCCl)c1cccc([N+](=O)[O-])n1 + [H][H] (hydrogen); broken C-H in COC(=O)c1cccc([N+](=O)[O-])n1 416, Cl-H in Cl (hydrogen chloride) 431; formed C-Cl in O=C(OCCl)c1cccc([N+](=O)[O-])n1 342, H-H in [H][H] (hydrogen) 435; ΔH 847 - 777 = 70 kJ/mol